**Geometry and vibrations, computed (isolated molecules, Å, at the energy minimum)**

N#CC[C@H](S)C=O, C4H5NOS

12
N#CC[C@H](S)C=O C4H5NOS
H 2.09 1.29 -0.39
O 1.61 -0.44 -1.32
H -1.12 -1.09 1.30
C -0.49 -0.95 0.42
H -1.08 1.78 -0.43
C -1.36 -0.80 -0.74
N -2.06 -0.62 -1.65
C 0.40 0.27 0.62
H 0.92 0.17 1.58
C 1.46 0.39 -0.45
S -0.49 1.84 0.78
H 0.12 -1.84 0.28

Vibrational wavenumbers, cm⁻¹: 80, 100, 128, 263, 290, 304, 356, 363, 520, 638, 734, 868, 890, 912, 1005, 1046, 1100, 1224, 1263, 1308, 1364, 1404, 1461, 1778, 2301, 2685, 2972, 3058, 3077, 3132
Zero-point energy: 52.4 kcal/mol
Entropy at 298.15 K (vibrations below 60 cm^-1 counted as 60): 366.3 J/(mol K)
Rotational constants (GHz): 2.424, 2.062, 1.391

N#CCC[C@H](C=O)C1CCC1, C9H13NO

24
N#CCC[C@H](C=O)C1CCC1 C9H13NO
H -0.01 -1.65 0.22
H 2.45 -1.47 -0.01
H -1.06 0.01 3.38
H 1.67 1.77 -1.58
C 0.65 1.46 -1.35
C 0.39 -0.04 -1.11
H -1.29 0.48 0.95
H 0.11 1.17 -3.45
H 0.27 2.06 -0.53
H 0.24 1.07 1.59
C 0.43 -0.64 0.30
C -0.55 -0.61 2.65
C -1.35 -1.81 2.42
C -0.37 1.40 -2.50
H -1.76 0.38 -1.16
N -1.98 -2.76 2.20
H -1.29 -0.69 -2.50
H 1.06 -0.62 -1.75
C 1.87 -0.83 0.68
H 0.41 -0.90 3.08
C -0.96 0.13 -1.85
H -1.03 2.25 -2.64
O 2.41 -0.32 1.63
C -0.33 0.17 1.34

Vibrational wavenumbers, cm⁻¹: 31, 63, 78, 112, 126, 176, 215, 253, 280, 325, 366, 375, 508, 568, 618, 691, 755, 788, 814, 851, 909, 913, 938, 952, 968, 986, 1011, 1052, 1066, 1096, 1151, 1176, 1200, 1217, 1242, 1260, 1263, 1267, 1274, 1283, 1316, 1344, 1363, 1385, 1406, 1436, 1482, 1488, 1490, 1493, 1521, 1772, 2294, 2923, 3000, 3033, 3064, 3066, 3071, 3074, 3075, 3116, 3120, 3125, 3127, 3139
Zero-point energy: 128.6 kcal/mol
Entropy at 298.15 K (vibrations below 60 cm^-1 counted as 60): 443.1 J/(mol K)
Rotational constants (GHz): 1.534, 0.725, 0.569

N#CCCC(C=O)C=O, C6H7NO2

16
N#CCCC(C=O)C=O C6H7NO2
O -0.87 -0.87 -2.56
O 0.03 2.34 0.08
C 0.62 -1.08 2.03
C -0.86 -0.34 0.19
N 1.56 -1.72 2.23
H -1.71 0.31 -0.01
H -1.16 -1.35 -0.07
C -0.55 -0.26 1.69
H 1.23 -0.45 -0.39
H 0.91 0.02 -2.82
C 0.30 0.08 -0.68
C 0.10 -0.28 -2.14
H -1.40 -0.61 2.27
H 1.50 1.88 -1.21
C 0.64 1.55 -0.60
H -0.35 0.77 1.99

Vibrational wavenumbers, cm⁻¹: 42, 69, 106, 155, 179, 207, 254, 318, 372, 382, 560, 602, 703, 776, 821, 881, 916, 940, 1029, 1061, 1087, 1159, 1212, 1256, 1267, 1338, 1363, 1397, 1412, 1442, 1486, 1490, 1765, 1798, 2293, 2931, 2947, 2983, 3079, 3080, 3124, 3135
Zero-point energy: 76.4 kcal/mol
Entropy at 298.15 K (vibrations below 60 cm^-1 counted as 60): 403.7 J/(mol K)
Rotational constants (GHz): 2.110, 1.152, 0.915

N#CCC[C@H](C=O)[N+](=O)[O-], C5H6N2O3

16
N#CCC[C@H](C=O)[N+](=O)[O-] C5H6N2O3
H -2.32 -0.46 -1.79
C -1.58 0.29 -1.47
H 1.78 1.26 1.64
H -0.60 1.30 0.98
C 2.38 -0.15 0.23
O -1.31 -1.08 1.52
C 0.14 0.87 0.30
O -1.59 1.42 -1.86
H 0.23 -0.77 -1.12
H 1.08 -0.33 1.84
H 0.42 1.65 -0.40
N -1.15 -1.29 0.33
O -1.50 -2.29 -0.27
C -0.50 -0.23 -0.51
N 3.15 -0.60 -0.52
C 1.36 0.42 1.10

Vibrational wavenumbers, cm⁻¹: 39, 59, 73, 106, 171, 206, 239, 323, 348, 371, 505, 556, 577, 695, 724, 816, 824, 913, 921, 1028, 1062, 1068, 1150, 1219, 1256, 1284, 1332, 1367, 1385, 1402, 1425, 1479, 1490, 1615, 1792, 2297, 2992, 3068, 3079, 3085, 3126, 3141
Zero-point energy: 72.3 kcal/mol
Entropy at 298.15 K (vibrations below 60 cm^-1 counted as 60): 419.5 J/(mol K)
Rotational constants (GHz): 1.622, 1.013, 0.808

N#CCC[C@H](Cl)C=O, C5H6ClNO

14
N#CCC[C@H](Cl)C=O C5H6ClNO
C -0.00 -0.93 0.02
H 1.05 -0.97 -0.28
C 1.29 1.53 -1.05
H -0.08 -2.99 0.85
C -0.13 1.50 -0.69
C -0.22 -1.94 1.14
N 2.42 1.50 -1.30
C -0.41 0.47 0.41
H -0.42 2.49 -0.35
H -1.47 0.48 0.66
O -0.52 -1.62 2.25
H -0.71 1.27 -1.58
Cl -0.93 -1.53 -1.39
H 0.14 0.73 1.31

Vibrational wavenumbers, cm⁻¹: 42, 72, 109, 179, 205, 270, 354, 368, 390, 563, 618, 712, 822, 860, 916, 1022, 1046, 1053, 1135, 1198, 1245, 1273, 1330, 1366, 1400, 1420, 1479, 1483, 1784, 2297, 2979, 3066, 3072, 3076, 3121, 3128
Zero-point energy: 65.0 kcal/mol
Entropy at 298.15 K (vibrations below 60 cm^-1 counted as 60): 390.0 J/(mol K)
Rotational constants (GHz): 2.289, 1.116, 0.901